## Effects of one substituent (calculated, gas phase, 298.15 K, machine-learned potential, ±3 kJ/mol)

### Addition of methanol to the carbonyl group with CO

| substituent | molecule | product | reaction enthalpy (kJ/mol) |
| --- | --- | --- | --- |
| 4-cyanophenyl | N#Cc1ccc(C=O)cc1 | COC(O)c1ccc(C#N)cc1 | -40 |
| tert-butyl | CC(C)(C)C=O | COC(O)C(C)(C)C | -48 |
| vinyl | C=CC=O | C=CC(O)OC | -35 |
| benzyl | O=CCc1ccccc1 | COC(O)Cc1ccccc1 | -56 |
| 2-thienyl | O=Cc1cccs1 | COC(O)c1cccs1 | -32 |
| oxiranyl | O=CC1CO1 | COC(O)C1CO1 | -58 |
| formyl | O=CC=O | COC(O)C=O | -65 |
| carbamoyl | NC(=O)C=O | COC(O)C(N)=O | -60 |

### Bond dissociation enthalpy

| substituent | molecule | product | bond dissociation enthalpy (kJ/mol) |
| --- | --- | --- | --- |
| fluoromethyl | OC(CCF)Oc1ccccc1 | O[C](CCF)Oc1ccccc1 + [H] | 405 |
| propargyl | C#CCCC(O)Oc1ccccc1 | C#CCC[C](O)Oc1ccccc1 + [H] | 403 |
| methoxymethyl | COCCC(O)Oc1ccccc1 | COCC[C](O)Oc1ccccc1 + [H] | 404 |
| dihydroxyboryl | OB(O)CC(O)Oc1ccccc1 | OB(O)C[C](O)Oc1ccccc1 + [H] | 401 |
| H | CC(O)Oc1ccccc1 | C[C](O)Oc1ccccc1 + [H] | 402 |
| acetyl | CC(=O)CC(O)Oc1ccccc1 | CC(=O)C[C](O)Oc1ccccc1 + [H] | 401 |

### Hydrogenation of the C=O bond with [H][H]

| substituent | molecule | product | reaction enthalpy (kJ/mol) |
| --- | --- | --- | --- |
| 4-methoxyphenyl | COc1ccc(CC(=O)CC(O)[SiH3])cc1 | COc1ccc(CC(O)CC(O)[SiH3])cc1 | -57 |
| difluoromethyl | O=C(CC(F)F)CC(O)[SiH3] | OC([SiH3])CC(O)CC(F)F | -63 |
| cyanomethyl | N#CCCC(=O)CC(O)[SiH3] | N#CCCC(O)CC(O)[SiH3] | -55 |
| acetoxy | CC(=O)OCC(=O)CC(O)[SiH3] | CC(=O)OCC(O)CC(O)[SiH3] | -64 |
| H | CC(=O)CC(O)[SiH3] | CC(O)CC(O)[SiH3] | -52 |
| methylthio | CSCC(=O)CC(O)[SiH3] | CSCC(O)CC(O)[SiH3] | -58 |